Calculated electron affinities of radicals (gas phase, 298.15 K, ±3 kJ/mol)

{"radical": "[CH2]C(=O)OCc1ccc(C(F)(F)F)cc1", "anion": "[CH2-]C(=O)OCc1ccc(C(F)(F)F)cc1", "electron_affinity_kj_per_mol": 208}